Bonds broken and formed (calculated, gas phase, 298.15 K, bond dissociation enthalpies in kJ/mol, ±2 kJ/mol)

CON1CCC(F)CC1 + CCl -> C + CON1CCC(F)CC1Cl; broken H-C in CON1CCC(F)CC1 399, C-Cl in CCl 350; formed H-C in C 438, C-Cl in CON1CCC(F)CC1Cl 345; ΔH 749 - 783 = -34 kJ/mol